Calculated conformers (gas phase, atoms numbered as in the SMILES, hydrogens last, from a machine-learned potential, ±0.1 kcal/mol)

**N#C[C@@H]1CC[C@H](CCO)C1**

conformer: shape, relative energy (kcal/mol)
- 1: C5-C6-C7-C8 -63°; C6-C7-C8-O9 -74°; C7-C8-O9-H21 131°, 0.00
- 2: C5-C6-C7-C8 -177°; C6-C7-C8-O9 -58°; C7-C8-O9-H21 -177°, 0.02
- 3: C5-C6-C7-C8 64°; C6-C7-C8-O9 59°; C7-C8-O9-H21 67°, 0.45
- 4: C5-C6-C7-C8 172°; C6-C7-C8-O9 66°; C7-C8-O9-H21 175°, 0.71
- 5: C5-C6-C7-C8 70°; C6-C7-C8-O9 -68°; C7-C8-O9-H21 -174°, 0.80

**CS[C@@H]1CCC[C@@H](CN)O1**

- 1: C1-S2-C3-C4 -177°; C6-C7-C8-N9 -65°; C7-C8-N9-H24 -56°; S2 on C3 axial; C8 on C7 equatorial, 0.00
- 2: C1-S2-C3-C4 179°; C6-C7-C8-N9 -167°; C7-C8-N9-H24 76°; S2 on C3 axial; C8 on C7 equatorial, 0.68
- 3: C1-S2-C3-C4 -75°; C6-C7-C8-N9 -179°; C7-C8-N9-H24 -54°; S2 on C3 axial; C8 on C7 equatorial, 1.61
- 4: C1-S2-C3-C4 -75°; C6-C7-C8-N9 -174°; C7-C8-N9-H24 -175°; S2 on C3 axial; C8 on C7 equatorial, 1.98
- 5: C1-S2-C3-C4 -75°; C6-C7-C8-N9 60°; C7-C8-N9-H24 63°; S2 on C3 axial; C8 on C7 equatorial, 2.27

**COc1ccc(/C(C)=C/C=O)cc1**

- 1: C1-O2-C3-C4 -2°; C5-C6-C7-C8 -153°; C7-C9-C10-O11 -180°, 0.00
- 2: C1-O2-C3-C4 0°; C5-C6-C7-C8 27°; C7-C9-C10-O11 -180°, 0.01
- 3: C1-O2-C3-C4 -180°; C5-C6-C7-C8 152°; C7-C9-C10-O11 11°, 0.99
- 4: C1-O2-C3-C4 0°; C5-C6-C7-C8 -149°; C7-C9-C10-O11 -10°, 1.08

**C#CC(CC(C)=O)(OC)OC**

- 1: C2-C3-C4-C5 -78°; C3-C4-C5-C6 63°; C2-C3-O8-C9 -177°; C2-C3-O10-C11 56°, 0.00
- 2: C2-C3-C4-C5 -164°; C3-C4-C5-C6 -65°; C2-C3-O8-C9 58°; C2-C3-O10-C11 62°, 0.09
- 3: C2-C3-C4-C5 -66°; C3-C4-C5-C6 95°; C2-C3-O8-C9 179°; C2-C3-O10-C11 59°, 0.44
- 4: C2-C3-C4-C5 46°; C3-C4-C5-C6 55°; C2-C3-O8-C9 56°; C2-C3-O10-C11 178°, 0.74
- 5: C2-C3-C4-C5 52°; C3-C4-C5-C6 78°; C2-C3-O8-C9 59°; C2-C3-O10-C11 47°, 1.52